**Conformers (computed, isolated molecules, atoms numbered as in the SMILES, hydrogens last, from a machine-learned potential, ±0.004 eV)**

C=C(C)N(C(=O)O)C(F)F

conformer: shape, relative energy (eV)
1: C1-C2-N4-C5 -109°; C2-N4-C5-O6 -177°; N4-C5-O7-H16 180°; C2-N4-C8-F9 50°, 0.000
2: C1-C2-N4-C5 -59°; C2-N4-C5-O6 5°; N4-C5-O7-H16 -179°; C2-N4-C8-F9 -39°, 0.104
3: C1-C2-N4-C5 63°; C2-N4-C5-O6 177°; N4-C5-O7-H16 -2°; C2-N4-C8-F9 -74°, 0.164
4: C1-C2-N4-C5 179°; C2-N4-C5-O6 1°; N4-C5-O7-H16 -180°; C2-N4-C8-F9 -59°, 0.222
5: C1-C2-N4-C5 180°; C2-N4-C5-O6 -179°; N4-C5-O7-H16 -180°; C2-N4-C8-F9 -59°, 0.239

C=C(C)N(C(=O)O)N(C)C

1: C1-C2-N4-C5 -180°; C2-N4-C5-O6 0°; N4-C5-O7-H16 -180°; C2-N4-N8-C9 112°, 0.000
2: C1-C2-N4-C5 -178°; C2-N4-C5-O6 0°; N4-C5-O7-H16 0°; C2-N4-N8-C9 69°, 0.024
3: C1-C2-N4-C5 39°; C2-N4-C5-O6 15°; N4-C5-O7-H16 5°; C2-N4-N8-C9 46°, 0.027
4: C1-C2-N4-C5 -49°; C2-N4-C5-O6 -3°; N4-C5-O7-H16 178°; C2-N4-N8-C9 -47°, 0.146
5: C1-C2-N4-C5 -180°; C2-N4-C5-O6 0°; N4-C5-O7-H16 -180°; C2-N4-N8-C9 72°, 0.165

C=C(C)N(C(=O)O)[Si](C)(C)C

1: C1-C2-N4-C5 106°; C2-N4-C5-O6 179°; N4-C5-O7-H17 -180°; C2-N4-Si8-C9 120°, 0.000
2: C1-C2-N4-C5 108°; C2-N4-C5-O6 1°; N4-C5-O7-H17 180°; C2-N4-Si8-C9 -122°, 0.031
3: C1-C2-N4-C5 87°; C2-N4-C5-O6 171°; N4-C5-O7-H17 -7°; C2-N4-Si8-C9 128°, 0.147

C=C(C)N(C(=O)O)c1ccc(F)cc1

1: C1-C2-N4-C5 -155°; C2-N4-C5-O6 5°; N4-C5-O7-H20 -179°; C2-N4-C8-C9 77°, 0.000
2: C1-C2-N4-C5 -32°; C2-N4-C5-O6 -4°; N4-C5-O7-H20 180°; C2-N4-C8-C9 112°, 0.034
3: C1-C2-N4-C5 117°; C2-N4-C5-O6 177°; N4-C5-O7-H20 180°; C2-N4-C8-C9 137°, 0.046
4: C1-C2-N4-C5 151°; C2-N4-C5-O6 -6°; N4-C5-O7-H20 -1°; C2-N4-C8-C9 103°, 0.166

C=C(C)N(C(=O)O)c1ccco1

1: C1-C2-N4-C5 -143°; C2-N4-C5-O6 1°; N4-C5-O7-H18 -179°; C2-N4-C8-C9 85°, 0.000
2: C1-C2-N4-C5 -34°; C2-N4-C5-O6 0°; N4-C5-O7-H18 179°; C2-N4-C8-C9 -79°, 0.011
3: C1-C2-N4-C5 114°; C2-N4-C5-O6 -178°; N4-C5-O7-H18 180°; C2-N4-C8-C9 -89°, 0.064
4: C1-C2-N4-C5 -54°; C2-N4-C5-O6 176°; N4-C5-O7-H18 -179°; C2-N4-C8-C9 -71°, 0.064
5: C1-C2-N4-C5 111°; C2-N4-C5-O6 -7°; N4-C5-O7-H18 3°; C2-N4-C8-C9 -6°, 0.194

C=C(C)N(C(=O)O)c1cccs1

1: C1-C2-N4-C5 -96°; C2-N4-C5-O6 -176°; N4-C5-O7-H18 -180°; C2-N4-C8-C9 -10°, 0.000
2: C1-C2-N4-C5 -153°; C2-N4-C5-O6 6°; N4-C5-O7-H18 -179°; C2-N4-C8-C9 -99°, 0.029
3: C1-C2-N4-C5 -152°; C2-N4-C5-O6 4°; N4-C5-O7-H18 -178°; C2-N4-C8-C9 82°, 0.041
4: C1-C2-N4-C5 -31°; C2-N4-C5-O6 -3°; N4-C5-O7-H18 179°; C2-N4-C8-C9 -73°, 0.059
5: C1-C2-N4-C5 -80°; C2-N4-C5-O6 -169°; N4-C5-O7-H18 6°; C2-N4-C8-C9 -22°, 0.146